**Calculated hydrolysis of the C(=O)-O bond with O by substituent (isolated molecules, 298.15 K, from a machine-learned potential, ±0.9 kcal/mol)**

substituent: molecule | product | reaction enthalpy (kcal/mol)
H: C=CC(OC(C)=O)c1ccc(Cl)cc1 | C=CC(O)c1ccc(Cl)cc1 + CC(=O)O | 3.3
methyl: C=CC(OC(=O)CC)c1ccc(Cl)cc1 | C=CC(O)c1ccc(Cl)cc1 + CCC(=O)O | 3.4
trifluoromethyl: C=CC(OC(=O)CC(F)(F)F)c1ccc(Cl)cc1 | C=CC(O)c1ccc(Cl)cc1 + O=C(O)CC(F)(F)F | 3.6
ethynyl: C#CCC(=O)OC(C=C)c1ccc(Cl)cc1 | C#CCC(=O)O + C=CC(O)c1ccc(Cl)cc1 | 3.9
2-hydroxyethyl: C=CC(OC(=O)CCCO)c1ccc(Cl)cc1 | C=CC(O)c1ccc(Cl)cc1 + O=C(O)CCCO | 4.0
bromo: C=CC(OC(=O)CBr)c1ccc(Cl)cc1 | C=CC(O)c1ccc(Cl)cc1 + O=C(O)CBr | 4.4
acetyl: C=CC(OC(=O)CC(C)=O)c1ccc(Cl)cc1 | C=CC(O)c1ccc(Cl)cc1 + CC(=O)CC(=O)O | 4.4
tert-butyl: C=CC(OC(=O)CC(C)(C)C)c1ccc(Cl)cc1 | C=CC(O)c1ccc(Cl)cc1 + CC(C)(C)CC(=O)O | 4.7